# Reaction enthalpies from bond strengths, calculated (isolated molecules, 298.15 K, bond dissociation enthalpies in kcal/mol, ±0.6 kcal/mol)

Fc1ccc(C=CC=CC2CO2)cc1 + N → NC=Cc1ccc(F)cc1 + C=CC1CO1; broken C-C in Fc1ccc(C=CC=CC2CO2)cc1 118.7, N-H in N 107.2; formed C-N in NC=Cc1ccc(F)cc1 102.4, C-H in C=CC1CO1 112.2; ΔH 225.9 - 214.6 = 11.3 kcal/mol